## Computed bonds broken and formed (gas phase, 298.15 K, bond dissociation enthalpies in kcal/mol, ±0.5 kcal/mol)

CC(C)(C)CNCN + F (hydrogen fluoride) → NF + CNCC(C)(C)C: ΔH 55.2 kcal/mol
  broken: N-C in CC(C)(C)CNCN 80.9, F-H in F (hydrogen fluoride) 136.3
  formed: N-F in NF 69.7, C-H in CNCC(C)(C)C 92.3